Calculated electron affinities of radicals (gas phase, 298.15 K, from a machine-learned potential, ±0.02 eV):

radical: anion, electron affinity (eV)
- [C]#CC(C)C#N: [C-]#CC(C)C#N, 3.474
- C#C[C](C)C#N: C#C[C-](C)C#N, 1.857
- [C]#CCC(C#N)C(=O)OC: [C-]#CCC(C#N)C(=O)OC, 3.519
- C#CC[C](C#N)C(=O)OC: C#CC[C-](C#N)C(=O)OC, 2.800